# Isomers, calculated (isolated molecules, 298.15 K)

## C5H14N2O2 (±0.018 eV)

isomer	ΔH relative to the lowest isomer listed (eV)
CO[C@](O)(CN)CCN	0.000
CN(C)C[C@H](O)[C@H](N)O	0.127
COC[C@](N)(O)N(C)C	0.569
COC(CN)(CN)OC	0.696

## C5H8BNO3 (±0.02 eV)

isomer	ΔH relative to the lowest isomer listed (eV)
NC(=O)/C=C/C=C/B(O)O	0.000
CC(=O)/C=C/C=N/B(O)O	0.091
C=C(/C=C/C(N)=O)B(O)O	0.102
C=C[C@](O)(C#N)CB(O)O	0.681
CC(=O)NCC#CB(O)O	0.721
CC(=O)NC1=C[C@H]1B(O)O	1.656

## C10H12N4O3S (±0.012 eV)

isomer	ΔH relative to the lowest isomer listed (eV)
Cc1cnc(N(O)/C=N/O)c2c1SC[C@H]2C(N)=O	0.000
Cc1cnc(N(O)/C=N\O)c2c1SC[C@H]2C(N)=O	0.055

## C10H18SSi (±0.01 eV)

isomer	ΔH relative to the lowest isomer listed (eV)
C=CC(C=C)S/C=C/[Si](C)(C)C	0.000
C=CC(C=C)S/C=C\[Si](C)(C)C	0.049